Effects of one substituent (computed, gas phase, 298.15 K, machine-learned potential, ±3 kJ/mol)

Bond dissociation enthalpy

{"substituent": "4-(trifluoromethyl)phenyl", "molecule": "N#CCCC(=O)SCc1ccc(C(F)(F)F)cc1", "product": "N#CCCC(=O)S[CH]c1ccc(C(F)(F)F)cc1 + [H]", "bond_dissociation_enthalpy_kj_per_mol": 358}
{"substituent": "carbamoyl", "molecule": "N#CCCC(=O)SCC(N)=O", "product": "N#CCCC(=O)S[CH]C(N)=O + [H]", "bond_dissociation_enthalpy_kj_per_mol": 393}
{"substituent": "cyclobutyl", "molecule": "N#CCCC(=O)SCC1CCC1", "product": "N#CCCC(=O)S[CH]C1CCC1 + [H]", "bond_dissociation_enthalpy_kj_per_mol": 396}
{"substituent": "H", "molecule": "CSC(=O)CCC#N", "product": "[CH2]SC(=O)CCC#N + [H]", "bond_dissociation_enthalpy_kj_per_mol": 402}
{"substituent": "carboxy", "molecule": "N#CCCC(=O)SCC(=O)O", "product": "N#CCCC(=O)S[CH]C(=O)O + [H]", "bond_dissociation_enthalpy_kj_per_mol": 373}
{"substituent": "fluoromethyl", "molecule": "N#CCCC(=O)SCCF", "product": "N#CCCC(=O)S[CH]CF + [H]", "bond_dissociation_enthalpy_kj_per_mol": 403}
{"substituent": "acetyl", "molecule": "CC(=O)CSC(=O)CCC#N", "product": "CC(=O)[CH]SC(=O)CCC#N + [H]", "bond_dissociation_enthalpy_kj_per_mol": 375}
{"substituent": "methylthio", "molecule": "CSCSC(=O)CCC#N", "product": "CS[CH]SC(=O)CCC#N + [H]", "bond_dissociation_enthalpy_kj_per_mol": 380}

{"substituent": "hydroxymethyl", "molecule": "CC(C)(C)COc1cccc(CO)c1", "product": "CC(C)(C)C[O] + OCc1c[c]ccc1", "bond_dissociation_enthalpy_kj_per_mol": 426}
{"substituent": "acetamido", "molecule": "CC(=O)Nc1cccc(OCC(C)(C)C)c1", "product": "CC(=O)Nc1c[c]ccc1 + CC(C)(C)C[O]", "bond_dissociation_enthalpy_kj_per_mol": 428}
{"substituent": "aminomethyl", "molecule": "CC(C)(C)COc1cccc(CN)c1", "product": "CC(C)(C)C[O] + NCc1c[c]ccc1", "bond_dissociation_enthalpy_kj_per_mol": 426}
{"substituent": "methoxycarbonyl", "molecule": "COC(=O)c1cccc(OCC(C)(C)C)c1", "product": "COC(=O)c1c[c]ccc1 + CC(C)(C)C[O]", "bond_dissociation_enthalpy_kj_per_mol": 428}
{"substituent": "carbamoyl", "molecule": "CC(C)(C)COc1cccc(C(N)=O)c1", "product": "CC(C)(C)C[O] + NC(=O)c1c[c]ccc1", "bond_dissociation_enthalpy_kj_per_mol": 429}
{"substituent": "cyano", "molecule": "CC(C)(C)COc1cccc(C#N)c1", "product": "CC(C)(C)C[O] + N#Cc1c[c]ccc1", "bond_dissociation_enthalpy_kj_per_mol": 429}
{"substituent": "methoxy", "molecule": "COc1cccc(OCC(C)(C)C)c1", "product": "COc1c[c]ccc1 + CC(C)(C)C[O]", "bond_dissociation_enthalpy_kj_per_mol": 425}
{"substituent": "methylthio", "molecule": "CSc1cccc(OCC(C)(C)C)c1", "product": "CSc1c[c]ccc1 + CC(C)(C)C[O]", "bond_dissociation_enthalpy_kj_per_mol": 425}

Hydrolysis of the C(=O)-N bond with O

{"substituent": "ethynyl", "molecule": "C#CCNC(=O)Cc1ccccc1", "product": "C#CCN + O=C(O)Cc1ccccc1", "reaction_enthalpy_kj_per_mol": 27}
{"substituent": "cyano", "molecule": "N#CCNC(=O)Cc1ccccc1", "product": "N#CCN + O=C(O)Cc1ccccc1", "reaction_enthalpy_kj_per_mol": 23}
{"substituent": "acetyl", "molecule": "CC(=O)CNC(=O)Cc1ccccc1", "product": "CC(=O)CN + O=C(O)Cc1ccccc1", "reaction_enthalpy_kj_per_mol": 32}
{"substituent": "formyl", "molecule": "O=CCNC(=O)Cc1ccccc1", "product": "NCC=O + O=C(O)Cc1ccccc1", "reaction_enthalpy_kj_per_mol": 33}
{"substituent": "hydroxymethyl", "molecule": "O=C(Cc1ccccc1)NCCO", "product": "NCCO + O=C(O)Cc1ccccc1", "reaction_enthalpy_kj_per_mol": 34}
{"substituent": "tert-butyl", "molecule": "CC(C)(C)CNC(=O)Cc1ccccc1", "product": "CC(C)(C)CN + O=C(O)Cc1ccccc1", "reaction_enthalpy_kj_per_mol": 40}
{"substituent": "dimethylamino", "molecule": "CN(C)CNC(=O)Cc1ccccc1", "product": "CN(C)CN + O=C(O)Cc1ccccc1", "reaction_enthalpy_kj_per_mol": 34}
{"substituent": "methoxy", "molecule": "COCNC(=O)Cc1ccccc1", "product": "COCN + O=C(O)Cc1ccccc1", "reaction_enthalpy_kj_per_mol": 25}